Relaxed molecules: computed positions (bohr); atoms in no particular order

{"atoms": ["C", "N", "C", "H", "H", "C", "H", "H", "H", "H", "H", "C", "H", "O", "H", "H", "H", "H", "C", "H", "C"],
 "positions": [[0.148, -2.832, 4.9], [-3.065, 2.727, 0.202], [0.214, 0.044, -3.674], [-0.078, 4.561, -1.578], [3.874, -0.401, -5.178], [-0.348, 3.121, -0.128], [1.472, -3.152, 0.221], [2.99, 0.989, -0.933], [-3.377, 1.888, 1.892], [-1.687, -2.07, 0.413], [0.585, 3.776, 1.593], [0.291, -1.52, 0.701], [-1.8, -0.006, -4.05], [0.678, -0.814, 3.248], [0.476, -2.165, 6.814], [1.383, -4.448, 4.523], [-1.817, -3.452, 4.72], [-3.97, 4.408, 0.256], [0.947, 0.69, -1.016], [1.233, -0.899, -7.409], [1.858, -0.447, -5.517]]}

SMILES: C=C[C@@H](CN)COC


{"atoms": ["H", "H", "H", "C", "C", "C", "H", "H", "O", "C", "C", "H", "C", "C", "H", "C", "C", "H", "H", "H", "O", "O"],
 "positions": [[-7.568, -2.163, -2.536], [0.161, 5.017, 0.196], [-4.602, -3.208, -3.756], [-4.326, -2.163, 1.156], [1.841, 3.873, 0.385], [-6.191, -3.705, -2.543], [7.741, -0.361, 1.122], [-7.088, -5.406, -3.255], [-0.807, 0.466, 1.599], [-1.689, -1.523, 0.23], [6.364, 3.352, 0.237], [8.223, 4.131, -0.085], [6.093, 0.826, 0.916], [1.614, 1.357, 1.065], [3.476, -2.147, 1.864], [3.71, -0.191, 1.34], [4.237, 4.871, -0.027], [-5.499, -0.467, 0.952], [4.435, 6.834, -0.551], [-4.196, -2.588, 3.165], [-5.381, -4.245, -0.05], [-0.553, -2.565, -1.42]]}

SMILES: COCC(=O)Oc1ccccc1


{"atoms": ["H", "H", "H", "O", "O", "B", "H", "C", "H", "H", "H", "C", "H", "C", "O", "C", "H", "H", "C", "H", "O", "C"],
 "positions": [[-3.006, 0.806, -2.486], [-1.655, -4.742, -2.089], [0.862, -4.504, 0.123], [-1.2, 5.598, -5.61], [1.48, -0.669, 2.877], [-1.107, 3.555, -4.041], [-1.965, -0.787, 4.757], [0.162, 0.409, 0.843], [-0.333, -3.315, 8.272], [1.086, -2.954, -2.86], [2.832, -3.43, 6.74], [-0.19, -3.518, -1.344], [-2.892, 5.908, -6.182], [1.577, 2.841, -2.99], [-3.28, 2.299, -3.51], [0.889, -2.81, 6.724], [-1.132, 1.864, 1.53], [4.055, 1.169, -0.337], [-0.02, -1.418, 4.844], [3.182, 3.572, -4.035], [-1.461, -1.375, -0.311], [2.118, 1.502, -0.912]]}

SMILES: C=CO[C@@H](/C=C\B(O)O)OC


{"atoms": ["H", "H", "N", "C", "H", "H", "H", "H", "C", "C", "H", "C", "N", "C", "C", "H", "C"],
 "positions": [[2.664, 1.395, -4.098], [0.048, 2.75, -5.697], [2.069, 0.692, 0.964], [-3.144, -0.172, -3.384], [4.583, 0.702, 3.927], [-2.258, -3.536, 4.823], [-3.718, 0.399, -5.26], [1.177, 4.043, -2.816], [0.832, 2.299, -3.852], [1.296, -1.537, 4.796], [-4.381, -1.386, -2.308], [-0.985, -2.33, 3.767], [-1.732, -1.668, 1.465], [-0.164, -0.17, 0.146], [2.774, -0.003, 3.282], [1.88, -2.087, 6.671], [-0.942, 0.614, -2.425]]}

SMILES: C=C(C)c1ncccn1